## Geometry, calculated (isolated molecules, Å, at the energy minimum)

19
C4H9NO4S
C 1.23 -0.01 0.97
H -0.57 -3.25 -1.12
H 0.92 -2.34 -0.87
C -1.55 0.96 -1.19
H -2.09 1.65 -0.54
O 1.26 2.23 1.60
H -2.13 0.04 -1.30
O -1.02 0.70 1.53
H -0.53 1.48 1.80
H 1.81 -0.60 0.27
H 1.32 -0.38 1.99
H -0.41 -1.62 -1.80
C -0.24 0.06 0.58
H -1.39 1.42 -2.15
O -0.25 0.68 -0.66
C -0.16 -2.26 -0.96
N 1.84 1.36 0.95
O 2.87 1.52 0.33
S -0.92 -1.64 0.55
SMILES: CO[C@](O)(C[N+](=O)[O-])SC

16
C5H2F3N3O2S
N 0.88 -2.87 0.56
C 0.23 0.49 -1.07
C 0.76 -0.75 2.26
C 0.74 -1.65 0.10
C 0.68 -0.53 0.92
H 0.73 0.03 3.01
F -1.09 2.36 -2.65
O -1.16 0.66 -1.22
C -1.57 1.92 -1.49
N 0.89 -2.02 2.72
O 0.58 0.66 0.29
N 0.95 -3.03 1.90
S 0.66 -1.20 -1.58
H 0.77 1.23 -1.65
F -1.18 2.79 -0.56
F -2.88 1.92 -1.54
SMILES: FC(F)(F)O[C@H]1Oc2cnnnc2S1

22
C9H10O2S
C -0.46 -0.13 -0.70
H -1.78 -3.27 -0.32
C -1.65 -2.35 -0.89
C -0.20 -1.74 1.07
O 2.23 0.92 3.10
H -0.42 -2.71 1.49
H 2.77 1.64 3.45
H 0.50 1.93 -2.64
C 0.36 0.75 -0.01
H -0.94 2.60 -1.82
H -1.23 -2.61 -1.86
C -0.75 -1.40 -0.16
C 1.76 1.37 1.91
H 1.05 -1.15 2.72
C -0.59 1.91 -2.57
H -2.63 -1.91 -1.07
H 0.60 1.73 -0.39
S -1.19 0.25 -2.26
H -1.01 2.19 -3.54
C 0.63 -0.87 1.77
O 2.04 2.47 1.49
C 0.90 0.38 1.22
SMILES: CSc1cc(C(=O)O)ccc1C

38
C13H20N2O3
H 0.05 2.55 -1.21
H 0.40 -4.13 1.18
C -1.05 3.38 1.80
C -0.19 1.34 0.54
H -0.24 -7.00 -1.83
H 0.14 5.13 1.54
H -1.86 1.38 1.91
H 1.53 -3.19 -2.32
H -1.17 0.29 -1.08
N -0.39 -2.80 -0.26
H 2.40 -1.78 -1.67
C -0.60 0.06 -0.16
H 1.68 3.22 1.28
C -0.17 4.28 0.94
C 0.63 2.27 -0.34
H 0.43 1.04 1.40
H 1.50 1.72 -0.69
C 0.23 -5.13 -0.64
C 0.51 -3.90 0.12
C 0.30 -1.88 -1.15
O -3.43 1.39 0.21
O -2.39 3.05 -0.70
C 1.64 -2.53 -1.46
H 2.21 -2.69 0.61
N -2.50 2.18 0.15
H -0.31 -1.68 -2.03
H -1.97 3.89 2.09
H 2.64 -4.13 -0.33
H -1.26 -3.14 -0.64
O 0.57 -0.65 -0.50
C 1.90 -3.34 -0.20
C -1.41 2.03 1.17
H -0.52 3.13 2.73
H -0.74 4.66 0.10
H -1.24 -0.56 0.48
H 1.66 4.16 -0.20
C -0.02 -6.13 -1.28
C 1.05 3.52 0.43
SMILES: C#C[C@H]1CC[C@H](OC[C@H]2CCCC[C@H]2[N+](=O)[O-])N1

38
C13H20N2O3
C -4.12 2.70 3.10
H 2.39 -4.10 -1.83
O -1.11 1.05 -1.62
C 0.36 -0.76 -1.58
H 1.40 -1.14 1.71
H -2.79 1.63 0.39
H 3.15 -2.52 -2.04
C 0.90 -1.19 -2.94
H -0.80 2.82 0.08
H 0.15 0.60 3.03
H -0.61 -1.22 -1.38
O 1.01 1.46 -1.82
N 0.07 0.71 -1.66
C 1.21 -2.68 -2.95
H -0.24 -1.19 1.02
C 2.19 -3.02 -1.84
C -2.30 1.89 1.33
C -1.20 2.95 1.09
C -3.31 2.35 2.29
H -1.60 3.96 1.19
H 1.80 -0.62 -3.15
H 0.76 -3.15 -0.25
C 1.66 -2.58 -0.49
C -0.15 2.59 2.13
H 1.60 -2.97 -3.92
H -0.46 2.94 3.12
C 0.75 -0.74 0.91
N -1.57 0.71 1.84
H 2.24 -0.50 -0.60
O 0.66 0.66 1.04
C -0.19 1.07 2.11
C 1.33 -1.08 -0.44
H 2.38 -2.80 0.30
H 0.16 -0.94 -3.71
H 0.28 -3.25 -2.80
H -2.02 0.33 2.66
H -4.85 3.03 3.81
H 0.84 2.98 1.90
SMILES: C#C[C@H]1CC[C@H](OC[C@H]2CCCC[C@@H]2[N+](=O)[O-])N1